Electron affinities of radicals, calculated (isolated molecules, 298.15 K, machine-learned potential, ±2 kJ/mol)

radical	anion	electron affinity (kJ/mol)
[CH2]C(=O)OC(C)(C)CN	[CH2-]C(=O)OC(C)(C)CN	179.9
CC(=O)OC(C)(C)C[NH]	CC(=O)OC(C)(C)C[NH-]	95.2
[CH2]C(=O)OC(C)(C)CS	[CH2-]C(=O)OC(C)(C)CS	196.5
CC(=O)OC(C)(C)C[S]	CC(=O)OC(C)(C)C[S-]	223.2
[CH2]C(=O)OCC(C)(C)C#N	[CH2-]C(=O)OCC(C)(C)C#N	215.2
[CH2]C(=O)OCC(C)(C)C(C)=O	[CH2-]C(=O)OCC(C)(C)C(C)=O	197.1
[CH2]C(=O)C(C)(C)COC(C)=O	[CH2-]C(=O)C(C)(C)COC(C)=O	203.6
[CH2]C(=O)OCC(C)(C)C(F)(F)F	[CH2-]C(=O)OCC(C)(C)C(F)(F)F	204.5
[CH2]C(=O)OCC(C)(C)C(N)=O	[CH2-]C(=O)OCC(C)(C)C(N)=O	232.9
CC(=O)OCC(C)(C)C([NH])=O	CC(=O)OCC(C)(C)C([NH-])=O	298.6
[CH2]C(=O)OCC(C)(C)C1CC1	[CH2-]C(=O)OCC(C)(C)C1CC1	176.1
[CH2]C(=O)OCC(C)(C)CN	[CH2-]C(=O)OCC(C)(C)CN	194.2
CC(=O)OCC(C)(C)C[NH]	CC(=O)OCC(C)(C)C[NH-]	96.9